Calculated acidities (gas phase, 298.15 K, ±0.6 kcal/mol)

**CC(=O)c1cccc(C(=O)CCO)c1**

| ion formed | atom | deprotonation enthalpy (kcal/mol) |
| --- | --- | --- |
| CC(=O)c1cccc(C(=O)[CH-]CO)c1 | C | 346.9 |
| [CH2-]C(=O)c1cccc(C(=O)CCO)c1 | C | 354.0 |
| CC(=O)c1cccc(C(=O)CC[O-])c1 | O | 356.3 |

**CC(=O)c1cccc(C(=O)CF)c1**

| ion formed | atom | deprotonation enthalpy (kcal/mol) |
| --- | --- | --- |
| CC(=O)c1cccc(C(=O)[CH-]F)c1 | C | 352.8 |
| [CH2-]C(=O)c1cccc(C(=O)CF)c1 | C | 352.9 |

**CC(=O)c1cccc(C(=O)CO)c1**

| ion formed | atom | deprotonation enthalpy (kcal/mol) |
| --- | --- | --- |
| CC(=O)c1cccc(C(=O)[CH-]O)c1 | C | 347.8 |
| [CH2-]C(=O)c1cccc(C(=O)CO)c1 | C | 353.1 |
| CC(=O)c1cccc(C(=O)C[O-])c1 | O | 359.0 |

**CC(=O)c1cccc(C(=O)CS)c1**

| ion formed | atom | deprotonation enthalpy (kcal/mol) |
| --- | --- | --- |
| CC(=O)c1cccc(C(=O)C[S-])c1 | S | 335.3 |
| CC(=O)c1cccc(C(=O)[CH-]S)c1 | C | 343.2 |
| [CH2-]C(=O)c1cccc(C(=O)CS)c1 | C | 353.0 |

**CC(=O)c1cccc(C(=O)Cc2ccccc2)c1**

| ion formed | atom | deprotonation enthalpy (kcal/mol) |
| --- | --- | --- |
| CC(=O)c1cccc(C(=O)[CH-]c2ccccc2)c1 | C | 340.2 |
| [CH2-]C(=O)c1cccc(C(=O)Cc2ccccc2)c1 | C | 355.0 |

**CC(C)(C)CC(=O)c1cccc(C#N)c1**

| ion formed | atom | deprotonation enthalpy (kcal/mol) |
| --- | --- | --- |
| CC(C)(C)[CH-]C(=O)c1cccc(C#N)c1 | C | 347.9 |

**CC(C)(C)CC(=O)c1cccc(C(F)(F)F)c1**

| ion formed | atom | deprotonation enthalpy (kcal/mol) |
| --- | --- | --- |
| CC(C)(C)[CH-]C(=O)c1cccc(C(F)(F)F)c1 | C | 350.7 |

**CC(C)(C)CC(=O)c1cccc(C(N)=O)c1**

| ion formed | atom | deprotonation enthalpy (kcal/mol) |
| --- | --- | --- |
| CC(C)(C)CC(=O)c1cccc(C([NH-])=O)c1 | N | 347.9 |
| CC(C)(C)[CH-]C(=O)c1cccc(C(N)=O)c1 | C | 351.0 |